**Heats of reaction, computed (isolated molecules, 298.15 K, ±2 kJ/mol)**

reaction: heat of reaction (kJ/mol)
N#Cc1ccon1 + water (O) -> NC(=O)c1ccon1: -101.3